Computed electron affinities of radicals (gas phase, 298.15 K, from a machine-learned potential, ±2 kJ/mol)

radical	anion	electron affinity (kJ/mol)
C=CN1CC[C](C(C)=O)C1	C=CN1CC[C-](C(C)=O)C1	170
[CH2]C(=O)C1CCN(C=C)C1	C=CN1CCC(C([CH2-])=O)C1	212
C=CC[CH]C(=O)OC	C=CC[CH-]C(=O)OC	164